Reaction energies, computed (isolated molecules, 298.15 K, from a machine-learned potential, ±2 kJ/mol)

reaction: type | ΔH (kJ/mol) | Gibbs energy of reaction (kJ/mol)
O=C(O)COC[N+](=O)[O-] + chlorine (ClCl) -> O=C(O)C(Cl)OC[N+](=O)[O-] + hydrogen chloride (Cl): chlorination of a saturated carbon | -107.1 | -104.4
O=C(O)COC[N+](=O)[O-] -> COC[N+](=O)[O-] + carbon dioxide (O=C=O): loss of carbon dioxide | -22.8 | -68.9
CC(=O)C1C=CC1 + hydrogen bromide (Br) -> CC(=O)C1CCC1Br: addition of hydrogen bromide to the C=C bond | -97.1 | -50.9
CC(=O)C1C=CC1 + hydroxylamine (NO) -> CC(=NO)C1C=CC1 + water (O): oxime formation | -49.2 | -40.8
CSCC=CN(C)C + hydrogen bromide (Br) -> CSCC(Br)CN(C)C: addition of hydrogen bromide to the C=C bond | -45.5 | 1.4
CSCC=CN(C)C + chlorine (ClCl) -> CSCC=CN(C)CCl + hydrogen chloride (Cl): chlorination of a saturated carbon | -142.0 | -138.4
C#CC(C)(C)CC(N)=O + methane (C) -> isopropylacetylene (C#CC(C)C) + CCC(N)=O: exchange of groups with methane | 21.1 | 5.6
C#CC(C)(C)CC(N)=O + chlorine (ClCl) -> C#CC(C)(C)C(Cl)C(N)=O + hydrogen chloride (Cl): chlorination of a saturated carbon | -113.9 | -112.2